A distorted molecule: calculated positions (Å), relaxed positions (Å), forces (eV/Å, ±0.009) and work on the way back, half of force times distance (eV); atoms in the order of the SMILES, hydrogens last

## C#CC[C@@H]1OCOO1

atom x y z x0 y0 z0 Fx Fy Fz work
C1 -1.539 -2.772 -0.671 -1.555 -2.795 -0.594 -9.972 -13.621 2.282 0.324
C2 -0.882 -1.888 -0.792 -0.868 -1.820 -0.764 8.856 12.513 -1.361 0.468
C3 -0.032 -0.589 -0.890 -0.072 -0.612 -0.945 -1.576 -2.466 -3.419 0.154
C4 -0.476 0.421 0.041 -0.416 0.447 0.091 8.149 1.076 2.885 0.331
O5 0.207 1.711 -0.193 0.251 1.654 -0.229 -0.668 -1.470 0.284 0.022
C6 1.203 1.796 0.849 1.192 1.837 0.805 -0.911 1.676 -1.208 0.066
O7 1.373 0.548 1.277 1.410 0.555 1.332 0.663 -2.303 1.492 0.045
O8 0.000 0.064 1.488 0.024 0.110 1.394 0.065 1.080 -2.525 0.144
H9 -2.238 -3.735 -0.453 -2.151 -3.661 -0.445 2.296 3.138 -0.838 0.213
H10 1.032 -0.859 -0.846 0.993 -0.830 -0.860 -0.448 0.497 0.164 0.015
H11 -0.280 -0.121 -1.932 -0.249 -0.185 -1.932 0.720 -0.957 1.571 0.042
H12 -1.395 0.594 0.188 -1.490 0.605 0.178 -7.054 1.012 0.529 0.338
H13 2.141 2.139 0.411 2.137 2.188 0.398 0.005 -0.108 0.053 -0.003
H14 0.853 2.493 1.612 0.791 2.505 1.570 -0.126 -0.067 0.089 0.002

Sum of the work: 2.161 eV. Energy above the relaxed shape: 2.130 eV